## Computed conformers (gas phase, atoms numbered as in the SMILES, hydrogens last, machine-learned potential, ±0.1 kcal/mol)

### CC(=O)N[C@H]1CC[C@H]2CCCC[C@@]2(CCCc2ccnnc2)N1

conformer	shape	energy above the lowest (kcal/mol)
1	C1-C2-N4-C5 174°; C2-N4-C5-C6 163°; C12-C13-C14-C15 179°; C13-C14-C15-C16 -171°; C14-C15-C16-C17 64°	0.00
2	C1-C2-N4-C5 177°; C2-N4-C5-C6 166°; C12-C13-C14-C15 -58°; C13-C14-C15-C16 -179°; C14-C15-C16-C17 63°	2.49
3	C1-C2-N4-C5 -177°; C2-N4-C5-C6 -72°; C12-C13-C14-C15 45°; C13-C14-C15-C16 44°; C14-C15-C16-C17 60°; hydrogen bond N23-H···O3 2.17 Å	3.32
4	C1-C2-N4-C5 -176°; C2-N4-C5-C6 93°; C12-C13-C14-C15 -58°; C13-C14-C15-C16 178°; C14-C15-C16-C17 179°	4.24
5	C1-C2-N4-C5 -175°; C2-N4-C5-C6 -70°; C12-C13-C14-C15 -60°; C13-C14-C15-C16 -179°; C14-C15-C16-C17 62°; hydrogen bond N23-H···O3 2.18 Å	4.76

### CC(=O)Nc1ccc(C(=O)c2ccncn2)c(Br)c1C#N

conformer	shape	energy above the lowest (kcal/mol)
1	C1-C2-N4-C5 -178°; C2-N4-C5-C6 -1°; C7-C8-C9-O10 -49°; C8-C9-C11-C12 162°	0.00
2	C1-C2-N4-C5 -178°; C2-N4-C5-C6 -1°; C7-C8-C9-O10 -50°; C8-C9-C11-C12 163°	0.06
3	C1-C2-N4-C5 180°; C2-N4-C5-C6 3°; C7-C8-C9-O10 44°; C8-C9-C11-C12 36°	3.64

### C#C[C@H]1C(=O)N[C@H]1CC

conformer	shape	energy above the lowest (kcal/mol)
1	N6-C7-C8-C9 -180°	0.00
2	N6-C7-C8-C9 -68°	0.12
3	N6-C7-C8-C9 36°	1.57

### CC/C=C/N(C)CCC#N

conformer	shape	energy above the lowest (kcal/mol)
1	C1-C2-C3-C4 122°; C3-C4-N5-C6 7°; C4-N5-C7-C8 -72°; N5-C7-C8-C9 178°	0.00
2	C1-C2-C3-C4 -114°; C3-C4-N5-C6 6°; C4-N5-C7-C8 -72°; N5-C7-C8-C9 178°	0.03
3	C1-C2-C3-C4 -122°; C3-C4-N5-C6 -6°; C4-N5-C7-C8 70°; N5-C7-C8-C9 72°	0.36
4	C1-C2-C3-C4 -114°; C3-C4-N5-C6 5°; C4-N5-C7-C8 -70°; N5-C7-C8-C9 -73°	0.38
5	C1-C2-C3-C4 -113°; C3-C4-N5-C6 158°; C4-N5-C7-C8 70°; N5-C7-C8-C9 73°	1.06

### CC/C=C\N(C)CCC#N

conformer	shape	energy above the lowest (kcal/mol)
1	C1-C2-C3-C4 115°; C3-C4-N5-C6 -120°; C4-N5-C7-C8 -70°; N5-C7-C8-C9 -179°	0.00
2	C1-C2-C3-C4 160°; C3-C4-N5-C6 179°; C4-N5-C7-C8 59°; N5-C7-C8-C9 -179°	0.16
3	C1-C2-C3-C4 107°; C3-C4-N5-C6 169°; C4-N5-C7-C8 -61°; N5-C7-C8-C9 178°	0.23
4	C1-C2-C3-C4 -74°; C3-C4-N5-C6 -172°; C4-N5-C7-C8 -61°; N5-C7-C8-C9 -72°	0.50
5	C1-C2-C3-C4 -138°; C3-C4-N5-C6 -2°; C4-N5-C7-C8 -72°; N5-C7-C8-C9 -69°	0.68

### NS(=O)(=O)[C@H]1CS[C@H]2C[C@H](C(=O)Oc3cnc([N+](=O)[O-])o3)[C@H]12

conformer	shape	energy above the lowest (kcal/mol)
1	H23-N1-S2-O3 -6°; N1-S2-C5-C6 63°; C9-C10-C11-O12 -88°; C10-C11-O13-C14 -178°; C11-O13-C14-C15 -4°	0.00
2	H23-N1-S2-O3 -8°; N1-S2-C5-C6 64°; C9-C10-C11-O12 -81°; C10-C11-O13-C14 -178°; C11-O13-C14-C15 2°	0.00
3	H23-N1-S2-O3 127°; N1-S2-C5-C6 63°; C9-C10-C11-O12 -58°; C10-C11-O13-C14 178°; C11-O13-C14-C15 3°	0.30
4	H23-N1-S2-O3 6°; N1-S2-C5-C6 -179°; C9-C10-C11-O12 -84°; C10-C11-O13-C14 -179°; C11-O13-C14-C15 1°	0.31
5	H23-N1-S2-O3 2°; N1-S2-C5-C6 179°; C9-C10-C11-O12 -55°; C10-C11-O13-C14 179°; C11-O13-C14-C15 4°	0.54